Computed bond dissociation enthalpy by substituent (gas phase, 298.15 K, machine-learned potential, ±2 kJ/mol)

{"substituent": "bromo", "molecule": "NC(CBr)CCc1ccccc1", "product": "N[C](CBr)CCc1ccccc1 + [H]", "bond_dissociation_enthalpy_kj_per_mol": 349.8}
{"substituent": "methylsulfonyl", "molecule": "CS(=O)(=O)CC(N)CCc1ccccc1", "product": "CS(=O)(=O)C[C](N)CCc1ccccc1 + [H]", "bond_dissociation_enthalpy_kj_per_mol": 363.2}
{"substituent": "nitro", "molecule": "NC(CCc1ccccc1)C[N+](=O)[O-]", "product": "N[C](CCc1ccccc1)C[N+](=O)[O-] + [H]", "bond_dissociation_enthalpy_kj_per_mol": 367.5}
{"substituent": "methylthio", "molecule": "CSCC(N)CCc1ccccc1", "product": "CSC[C](N)CCc1ccccc1 + [H]", "bond_dissociation_enthalpy_kj_per_mol": 370.4}
{"substituent": "dimethylamino", "molecule": "CN(C)CC(N)CCc1ccccc1", "product": "CN(C)C[C](N)CCc1ccccc1 + [H]", "bond_dissociation_enthalpy_kj_per_mol": 373.5}
{"substituent": "aminomethyl", "molecule": "NCCC(N)CCc1ccccc1", "product": "NCC[C](N)CCc1ccccc1 + [H]", "bond_dissociation_enthalpy_kj_per_mol": 374.0}
{"substituent": "fluoro", "molecule": "NC(CF)CCc1ccccc1", "product": "N[C](CF)CCc1ccccc1 + [H]", "bond_dissociation_enthalpy_kj_per_mol": 374.1}
{"substituent": "chloro", "molecule": "NC(CCl)CCc1ccccc1", "product": "N[C](CCl)CCc1ccccc1 + [H]", "bond_dissociation_enthalpy_kj_per_mol": 374.3}
{"substituent": "mercapto", "molecule": "NC(CS)CCc1ccccc1", "product": "N[C](CS)CCc1ccccc1 + [H]", "bond_dissociation_enthalpy_kj_per_mol": 375.5}
{"substituent": "trifluoromethyl", "molecule": "NC(CCc1ccccc1)CC(F)(F)F", "product": "N[C](CCc1ccccc1)CC(F)(F)F + [H]", "bond_dissociation_enthalpy_kj_per_mol": 375.6}
{"substituent": "tert-butyl", "molecule": "CC(C)(C)CC(N)CCc1ccccc1", "product": "CC(C)(C)C[C](N)CCc1ccccc1 + [H]", "bond_dissociation_enthalpy_kj_per_mol": 379.0}
{"substituent": "formyl", "molecule": "NC(CC=O)CCc1ccccc1", "product": "N[C](CC=O)CCc1ccccc1 + [H]", "bond_dissociation_enthalpy_kj_per_mol": 379.7}
{"substituent": "isopropyl", "molecule": "CC(C)CC(N)CCc1ccccc1", "product": "CC(C)C[C](N)CCc1ccccc1 + [H]", "bond_dissociation_enthalpy_kj_per_mol": 380.1}
{"substituent": "benzyl", "molecule": "NC(CCc1ccccc1)CCc1ccccc1", "product": "N[C](CCc1ccccc1)CCc1ccccc1 + [H]", "bond_dissociation_enthalpy_kj_per_mol": 380.6}
{"substituent": "amino", "molecule": "NCC(N)CCc1ccccc1", "product": "NC[C](N)CCc1ccccc1 + [H]", "bond_dissociation_enthalpy_kj_per_mol": 380.8}
{"substituent": "acetamido", "molecule": "CC(=O)NCC(N)CCc1ccccc1", "product": "CC(=O)NC[C](N)CCc1ccccc1 + [H]", "bond_dissociation_enthalpy_kj_per_mol": 381.3}
{"substituent": "methoxycarbonyl", "molecule": "COC(=O)CC(N)CCc1ccccc1", "product": "COC(=O)C[C](N)CCc1ccccc1 + [H]", "bond_dissociation_enthalpy_kj_per_mol": 381.6}
{"substituent": "phenyl", "molecule": "NC(CCc1ccccc1)Cc1ccccc1", "product": "N[C](CCc1ccccc1)Cc1ccccc1 + [H]", "bond_dissociation_enthalpy_kj_per_mol": 381.6}
{"substituent": "acetyl", "molecule": "CC(=O)CC(N)CCc1ccccc1", "product": "CC(=O)C[C](N)CCc1ccccc1 + [H]", "bond_dissociation_enthalpy_kj_per_mol": 381.8}
{"substituent": "ethyl", "molecule": "CCCC(N)CCc1ccccc1", "product": "CCC[C](N)CCc1ccccc1 + [H]", "bond_dissociation_enthalpy_kj_per_mol": 382.0}
{"substituent": "hydroxy", "molecule": "NC(CO)CCc1ccccc1", "product": "N[C](CO)CCc1ccccc1 + [H]", "bond_dissociation_enthalpy_kj_per_mol": 382.2}
{"substituent": "cyclopropyl", "molecule": "NC(CCc1ccccc1)CC1CC1", "product": "N[C](CCc1ccccc1)CC1CC1 + [H]", "bond_dissociation_enthalpy_kj_per_mol": 382.7}
{"substituent": "H", "molecule": "CC(N)CCc1ccccc1", "product": "C[C](N)CCc1ccccc1 + [H]", "bond_dissociation_enthalpy_kj_per_mol": 383.0}
{"substituent": "vinyl", "molecule": "C=CCC(N)CCc1ccccc1", "product": "C=CC[C](N)CCc1ccccc1 + [H]", "bond_dissociation_enthalpy_kj_per_mol": 383.4}
{"substituent": "methoxy", "molecule": "COCC(N)CCc1ccccc1", "product": "COC[C](N)CCc1ccccc1 + [H]", "bond_dissociation_enthalpy_kj_per_mol": 383.5}
{"substituent": "ethynyl", "molecule": "C#CCC(N)CCc1ccccc1", "product": "C#CC[C](N)CCc1ccccc1 + [H]", "bond_dissociation_enthalpy_kj_per_mol": 383.6}
{"substituent": "methyl", "molecule": "CCC(N)CCc1ccccc1", "product": "CC[C](N)CCc1ccccc1 + [H]", "bond_dissociation_enthalpy_kj_per_mol": 384.0}
{"substituent": "carbamoyl", "molecule": "NC(=O)CC(N)CCc1ccccc1", "product": "N[C](CCc1ccccc1)CC(N)=O + [H]", "bond_dissociation_enthalpy_kj_per_mol": 384.4}
{"substituent": "carboxy", "molecule": "NC(CCc1ccccc1)CC(=O)O", "product": "N[C](CCc1ccccc1)CC(=O)O + [H]", "bond_dissociation_enthalpy_kj_per_mol": 384.4}
{"substituent": "acetoxy", "molecule": "CC(=O)OCC(N)CCc1ccccc1", "product": "CC(=O)OC[C](N)CCc1ccccc1 + [H]", "bond_dissociation_enthalpy_kj_per_mol": 384.9}
{"substituent": "hydroxymethyl", "molecule": "NC(CCO)CCc1ccccc1", "product": "N[C](CCO)CCc1ccccc1 + [H]", "bond_dissociation_enthalpy_kj_per_mol": 386.2}
{"substituent": "cyano", "molecule": "N#CCC(N)CCc1ccccc1", "product": "N#CC[C](N)CCc1ccccc1 + [H]", "bond_dissociation_enthalpy_kj_per_mol": 386.6}

{"substituent": "methyl", "molecule": "CCCNC(=O)CC", "product": "[CH2]CC + CCC([NH])=O", "bond_dissociation_enthalpy_kj_per_mol": 399.3}
{"substituent": "H", "molecule": "CCCNC(C)=O", "product": "[CH2]CC + CC([NH])=O", "bond_dissociation_enthalpy_kj_per_mol": 400.5}
{"substituent": "ethyl", "molecule": "CCCNC(=O)CCC", "product": "[CH2]CC + CCCC([NH])=O", "bond_dissociation_enthalpy_kj_per_mol": 402.5}
{"substituent": "tert-butyl", "molecule": "CCCNC(=O)CC(C)(C)C", "product": "[CH2]CC + CC(C)(C)CC([NH])=O", "bond_dissociation_enthalpy_kj_per_mol": 403.7}
{"substituent": "isopropyl", "molecule": "CCCNC(=O)CC(C)C", "product": "[CH2]CC + CC(C)CC([NH])=O", "bond_dissociation_enthalpy_kj_per_mol": 403.7}
{"substituent": "cyclopropyl", "molecule": "CCCNC(=O)CC1CC1", "product": "[CH2]CC + [NH]C(=O)CC1CC1", "bond_dissociation_enthalpy_kj_per_mol": 404.8}
{"substituent": "aminomethyl", "molecule": "CCCNC(=O)CCN", "product": "[CH2]CC + [NH]C(=O)CCN", "bond_dissociation_enthalpy_kj_per_mol": 406.2}
{"substituent": "hydroxy", "molecule": "CCCNC(=O)CO", "product": "[CH2]CC + [NH]C(=O)CO", "bond_dissociation_enthalpy_kj_per_mol": 406.9}
{"substituent": "benzyl", "molecule": "CCCNC(=O)CCc1ccccc1", "product": "[CH2]CC + [NH]C(=O)CCc1ccccc1", "bond_dissociation_enthalpy_kj_per_mol": 407.6}
{"substituent": "chloromethyl", "molecule": "CCCNC(=O)CCCl", "product": "[CH2]CC + [NH]C(=O)CCCl", "bond_dissociation_enthalpy_kj_per_mol": 407.6}
{"substituent": "hydroxymethyl", "molecule": "CCCNC(=O)CCO", "product": "[CH2]CC + [NH]C(=O)CCO", "bond_dissociation_enthalpy_kj_per_mol": 407.8}
{"substituent": "phenyl", "molecule": "CCCNC(=O)Cc1ccccc1", "product": "[CH2]CC + [NH]C(=O)Cc1ccccc1", "bond_dissociation_enthalpy_kj_per_mol": 408.0}
{"substituent": "vinyl", "molecule": "C=CCC(=O)NCCC", "product": "C=CCC([NH])=O + [CH2]CC", "bond_dissociation_enthalpy_kj_per_mol": 408.3}
{"substituent": "amino", "molecule": "CCCNC(=O)CN", "product": "[CH2]CC + [NH]C(=O)CN", "bond_dissociation_enthalpy_kj_per_mol": 408.4}
{"substituent": "acetoxy", "molecule": "CCCNC(=O)COC(C)=O", "product": "[CH2]CC + CC(=O)OCC([NH])=O", "bond_dissociation_enthalpy_kj_per_mol": 408.4}
{"substituent": "methylthio", "molecule": "CCCNC(=O)CSC", "product": "[CH2]CC + CSCC([NH])=O", "bond_dissociation_enthalpy_kj_per_mol": 409.7}
{"substituent": "mercapto", "molecule": "CCCNC(=O)CS", "product": "[CH2]CC + [NH]C(=O)CS", "bond_dissociation_enthalpy_kj_per_mol": 409.9}
{"substituent": "2-hydroxyethyl", "molecule": "CCCNC(=O)CCCO", "product": "[CH2]CC + [NH]C(=O)CCCO", "bond_dissociation_enthalpy_kj_per_mol": 410.6}
{"substituent": "trifluoromethyl", "molecule": "CCCNC(=O)CC(F)(F)F", "product": "[CH2]CC + [NH]C(=O)CC(F)(F)F", "bond_dissociation_enthalpy_kj_per_mol": 411.6}
{"substituent": "acetamido", "molecule": "CCCNC(=O)CNC(C)=O", "product": "[CH2]CC + CC(=O)NCC([NH])=O", "bond_dissociation_enthalpy_kj_per_mol": 412.1}
{"substituent": "acetyl", "molecule": "CCCNC(=O)CC(C)=O", "product": "[CH2]CC + CC(=O)CC([NH])=O", "bond_dissociation_enthalpy_kj_per_mol": 412.3}
{"substituent": "formyl", "molecule": "CCCNC(=O)CC=O", "product": "[CH2]CC + [NH]C(=O)CC=O", "bond_dissociation_enthalpy_kj_per_mol": 412.3}
{"substituent": "nitrooxy", "molecule": "CCCNC(=O)CO[N+](=O)[O-]", "product": "[CH2]CC + [NH]C(=O)CO[N+](=O)[O-]", "bond_dissociation_enthalpy_kj_per_mol": 413.4}
{"substituent": "carbamoyl", "molecule": "CCCNC(=O)CC(N)=O", "product": "[CH2]CC + [NH]C(=O)CC(N)=O", "bond_dissociation_enthalpy_kj_per_mol": 413.6}
{"substituent": "bromo", "molecule": "CCCNC(=O)CBr", "product": "[CH2]CC + [NH]C(=O)CBr", "bond_dissociation_enthalpy_kj_per_mol": 413.6}
{"substituent": "methoxycarbonyl", "molecule": "CCCNC(=O)CC(=O)OC", "product": "[CH2]CC + COC(=O)CC([NH])=O", "bond_dissociation_enthalpy_kj_per_mol": 414.0}
{"substituent": "carboxy", "molecule": "CCCNC(=O)CC(=O)O", "product": "[CH2]CC + [NH]C(=O)CC(=O)O", "bond_dissociation_enthalpy_kj_per_mol": 414.2}
{"substituent": "methylsulfinyl", "molecule": "CCCNC(=O)CS(C)=O", "product": "[CH2]CC + CS(=O)CC([NH])=O", "bond_dissociation_enthalpy_kj_per_mol": 414.7}
{"substituent": "ethynyl", "molecule": "C#CCC(=O)NCCC", "product": "C#CCC([NH])=O + [CH2]CC", "bond_dissociation_enthalpy_kj_per_mol": 414.7}
{"substituent": "peroxycarboxy", "molecule": "CCCNC(=O)CC(=O)OO", "product": "[CH2]CC + [NH]C(=O)CC(=O)OO", "bond_dissociation_enthalpy_kj_per_mol": 415.9}
{"substituent": "chloro", "molecule": "CCCNC(=O)CCl", "product": "[CH2]CC + [NH]C(=O)CCl", "bond_dissociation_enthalpy_kj_per_mol": 416.6}
{"substituent": "methoxy", "molecule": "CCCNC(=O)COC", "product": "[CH2]CC + COCC([NH])=O", "bond_dissociation_enthalpy_kj_per_mol": 416.9}
{"substituent": "nitro", "molecule": "CCCNC(=O)C[N+](=O)[O-]", "product": "[CH2]CC + [NH]C(=O)C[N+](=O)[O-]", "bond_dissociation_enthalpy_kj_per_mol": 417.6}
{"substituent": "methylsulfonyl", "molecule": "CCCNC(=O)CS(C)(=O)=O", "product": "[CH2]CC + CS(=O)(=O)CC([NH])=O", "bond_dissociation_enthalpy_kj_per_mol": 418.1}
{"substituent": "dimethylamino", "molecule": "CCCNC(=O)CN(C)C", "product": "[CH2]CC + CN(C)CC([NH])=O", "bond_dissociation_enthalpy_kj_per_mol": 418.1}
{"substituent": "cyano", "molecule": "CCCNC(=O)CC#N", "product": "[CH2]CC + N#CCC([NH])=O", "bond_dissociation_enthalpy_kj_per_mol": 418.7}
{"substituent": "fluoro", "molecule": "CCCNC(=O)CF", "product": "[CH2]CC + [NH]C(=O)CF", "bond_dissociation_enthalpy_kj_per_mol": 421.0}
{"substituent": "phosphono", "molecule": "CCCNC(=O)CP(=O)(O)O", "product": "[CH2]CC + [NH]C(=O)CP(=O)(O)O", "bond_dissociation_enthalpy_kj_per_mol": 422.2}

{"substituent": "phenyl", "molecule": "C=CCC#CCc1ccccc1", "product": "C=CCC#C[CH]c1ccccc1 + [H]", "bond_dissociation_enthalpy_kj_per_mol": 330.6}
{"substituent": "ethynyl", "molecule": "C#CCC#CCC=C", "product": "C#C[CH]C#CCC=C + [H]", "bond_dissociation_enthalpy_kj_per_mol": 336.4}
{"substituent": "amino", "molecule": "C=CCC#CCN", "product": "C=CCC#C[CH]N + [H]", "bond_dissociation_enthalpy_kj_per_mol": 342.5}
{"substituent": "acetamido", "molecule": "C=CCC#CCNC(C)=O", "product": "C=CCC#C[CH]NC(C)=O + [H]", "bond_dissociation_enthalpy_kj_per_mol": 344.0}
{"substituent": "cyano", "molecule": "C=CCC#CCC#N", "product": "C=CCC#C[CH]C#N + [H]", "bond_dissociation_enthalpy_kj_per_mol": 350.9}
{"substituent": "carbamoyl", "molecule": "C=CCC#CCC(N)=O", "product": "C=CCC#C[CH]C(N)=O + [H]", "bond_dissociation_enthalpy_kj_per_mol": 359.5}
{"substituent": "chloro", "molecule": "C=CCC#CCCl", "product": "C=CCC#C[CH]Cl + [H]", "bond_dissociation_enthalpy_kj_per_mol": 364.3}
{"substituent": "acetoxy", "molecule": "C=CCC#CCOC(C)=O", "product": "C=CCC#C[CH]OC(C)=O + [H]", "bond_dissociation_enthalpy_kj_per_mol": 365.4}
{"substituent": "benzyl", "molecule": "C=CCC#CCCc1ccccc1", "product": "C=CCC#C[CH]Cc1ccccc1 + [H]", "bond_dissociation_enthalpy_kj_per_mol": 371.0}
{"substituent": "fluoro", "molecule": "C=CCC#CCF", "product": "C=CCC#C[CH]F + [H]", "bond_dissociation_enthalpy_kj_per_mol": 371.4}
{"substituent": "tert-butyl", "molecule": "C=CCC#CCC(C)(C)C", "product": "C=CCC#C[CH]C(C)(C)C + [H]", "bond_dissociation_enthalpy_kj_per_mol": 375.7}
{"substituent": "methylsulfinyl", "molecule": "C=CCC#CCS(C)=O", "product": "C=CCC#C[CH]S(C)=O + [H]", "bond_dissociation_enthalpy_kj_per_mol": 376.1}
{"substituent": "aminomethyl", "molecule": "C=CCC#CCCN", "product": "C=CCC#C[CH]CN + [H]", "bond_dissociation_enthalpy_kj_per_mol": 376.1}
{"substituent": "propargyl", "molecule": "C#CCCC#CCC=C", "product": "C#CC[CH]C#CCC=C + [H]", "bond_dissociation_enthalpy_kj_per_mol": 376.2}
{"substituent": "fluoromethyl", "molecule": "C=CCC#CCCF", "product": "C=CCC#C[CH]CF + [H]", "bond_dissociation_enthalpy_kj_per_mol": 376.9}
{"substituent": "H", "molecule": "C=CCC#CC", "product": "[CH2]C#CCC=C + [H]", "bond_dissociation_enthalpy_kj_per_mol": 380.5}
{"substituent": "trifluoromethyl", "molecule": "C=CCC#CCC(F)(F)F", "product": "C=CCC#C[CH]C(F)(F)F + [H]", "bond_dissociation_enthalpy_kj_per_mol": 381.5}